# Conformers of CC(=O)O[C@H]1CC[C@@H](Oc2ccccc2)CC1, calculated (isolated molecules, atoms numbered as in the SMILES, hydrogens last, ±0.1 kcal/mol)

conformer	shape	ΔE (kcal/mol)
1	C1-C2-O4-C5 -179°; C2-O4-C5-C6 81°; C7-C8-O9-C10 -76°; C8-O9-C10-C11 175°; O4 on C5 axial; O9 on C8 equatorial	0.00
2	C1-C2-O4-C5 -179°; C2-O4-C5-C6 81°; C7-C8-O9-C10 -164°; C8-O9-C10-C11 5°; O4 on C5 axial; O9 on C8 equatorial	0.03